Computed conformers (isolated molecules, atoms numbered as in the SMILES, hydrogens last, from a machine-learned potential, ±0.1 kcal/mol)

**C=CC/C=C/C=C\C=C/C#N**

conformer: shape | ΔE (kcal/mol)
- 1: C1-C2-C3-C4 116°; C2-C3-C4-C5 -11°; C4-C5-C6-C7 -180°; C6-C7-C8-C9 -180° | 0.00
- 2: C1-C2-C3-C4 -116°; C2-C3-C4-C5 -117°; C4-C5-C6-C7 179°; C6-C7-C8-C9 -180° | 0.04
- 3: C1-C2-C3-C4 -10°; C2-C3-C4-C5 116°; C4-C5-C6-C7 179°; C6-C7-C8-C9 180° | 0.17
- 4: C1-C2-C3-C4 120°; C2-C3-C4-C5 -119°; C4-C5-C6-C7 -179°; C6-C7-C8-C9 180° | 0.48
- 5: C1-C2-C3-C4 -114°; C2-C3-C4-C5 -116°; C4-C5-C6-C7 -42°; C6-C7-C8-C9 173° | 2.82

**N#Cc1ccc(CO/C=C/c2ccccc2)cc1**

- 1: C5-C6-C7-O8 -26°; C6-C7-O8-C9 -74°; C7-O8-C9-C10 4°; C9-C10-C11-C12 -154° | 0.00
- 2: C5-C6-C7-O8 -26°; C6-C7-O8-C9 -74°; C7-O8-C9-C10 3°; C9-C10-C11-C12 -19° | 0.26
- 3: C5-C6-C7-O8 158°; C6-C7-O8-C9 -74°; C7-O8-C9-C10 3°; C9-C10-C11-C12 -14° | 0.26
- 4: C5-C6-C7-O8 -167°; C6-C7-O8-C9 179°; C7-O8-C9-C10 1°; C9-C10-C11-C12 -155° | 0.31
- 5: C5-C6-C7-O8 -153°; C6-C7-O8-C9 69°; C7-O8-C9-C10 -169°; C9-C10-C11-C12 12° | 1.43

**N#Cc1ccc(CO/C=C\c2ccccc2)cc1**

- 1: C5-C6-C7-O8 163°; C6-C7-O8-C9 -74°; C7-O8-C9-C10 155°; C9-C10-C11-C12 7° | 0.00
- 2: C5-C6-C7-O8 22°; C6-C7-O8-C9 72°; C7-O8-C9-C10 -153°; C9-C10-C11-C12 -15° | 0.01
- 3: C5-C6-C7-O8 157°; C6-C7-O8-C9 -72°; C7-O8-C9-C10 156°; C9-C10-C11-C12 8° | 0.02
- 4: C5-C6-C7-O8 165°; C6-C7-O8-C9 -76°; C7-O8-C9-C10 150°; C9-C10-C11-C12 -166° | 0.02
- 5: C5-C6-C7-O8 157°; C6-C7-O8-C9 -73°; C7-O8-C9-C10 149°; C9-C10-C11-C12 -165° | 0.03

**C=C[C@H](O/C=C/Cc1ccccc1)[N+](=O)[O-]**

- 1: C1-C2-C3-O4 -2°; C2-C3-O4-C5 171°; C3-O4-C5-C6 2°; C5-C6-C7-C8 -118°; C6-C7-C8-C9 35° | 0.00
- 2: C1-C2-C3-O4 -138°; C2-C3-O4-C5 174°; C3-O4-C5-C6 0°; C5-C6-C7-C8 -118°; C6-C7-C8-C9 -142° | 0.05
- 3: C1-C2-C3-O4 -136°; C2-C3-O4-C5 171°; C3-O4-C5-C6 4°; C5-C6-C7-C8 119°; C6-C7-C8-C9 111° | 0.35
- 4: C1-C2-C3-O4 -2°; C2-C3-O4-C5 170°; C3-O4-C5-C6 3°; C5-C6-C7-C8 -1°; C6-C7-C8-C9 -90° | 0.39
- 5: C1-C2-C3-O4 -136°; C2-C3-O4-C5 172°; C3-O4-C5-C6 3°; C5-C6-C7-C8 1°; C6-C7-C8-C9 -91° | 0.39

**NC[C@H](O)/C=C/C(=O)c1ccccc1**

- 1: H15-N1-C2-C3 -164°; N1-C2-C3-O4 53°; C2-C3-O4-H20 -35°; C2-C3-C5-C6 121°; C5-C6-C7-O8 16°; hydrogen bond O4-H···N1 2.14 Å | 0.00
- 2: H15-N1-C2-C3 -80°; N1-C2-C3-O4 -54°; C2-C3-O4-H20 38°; C2-C3-C5-C6 119°; C5-C6-C7-O8 11°; hydrogen bond O4-H···N1 2.16 Å | 0.15
- 3: H15-N1-C2-C3 -158°; N1-C2-C3-O4 54°; C2-C3-O4-H20 -37°; C2-C3-C5-C6 -107°; C5-C6-C7-O8 -149°; hydrogen bond O4-H···N1 2.18 Å | 2.46
- 4: H15-N1-C2-C3 53°; N1-C2-C3-O4 -61°; C2-C3-O4-H20 173°; C2-C3-C5-C6 108°; C5-C6-C7-O8 -13° | 2.55
- 5: H15-N1-C2-C3 -51°; N1-C2-C3-O4 59°; C2-C3-O4-H20 67°; C2-C3-C5-C6 120°; C5-C6-C7-O8 -9° | 2.89

**NC[C@H](O)/C=C\C(=O)c1ccccc1**

- 1: H15-N1-C2-C3 -80°; N1-C2-C3-O4 -54°; C2-C3-O4-H20 39°; C2-C3-C5-C6 -89°; C5-C6-C7-O8 23°; hydrogen bond O4-H···N1 2.15 Å | 0.00
- 2: H15-N1-C2-C3 -64°; N1-C2-C3-O4 -60°; C2-C3-O4-H20 170°; C2-C3-C5-C6 -164°; C5-C6-C7-O8 -27°; hydrogen bond O4-H···O8 1.99 Å | 0.86
- 3: H15-N1-C2-C3 175°; N1-C2-C3-O4 -63°; C2-C3-O4-H20 170°; C2-C3-C5-C6 -166°; C5-C6-C7-O8 -26°; hydrogen bond O4-H···O8 1.97 Å | 0.91
- 4: H15-N1-C2-C3 -157°; N1-C2-C3-O4 53°; C2-C3-O4-H20 -36°; C2-C3-C5-C6 -90°; C5-C6-C7-O8 24°; hydrogen bond O4-H···N1 2.16 Å | 1.25
- 5: H15-N1-C2-C3 71°; N1-C2-C3-O4 -179°; C2-C3-O4-H20 170°; C2-C3-C5-C6 -169°; C5-C6-C7-O8 -24°; hydrogen bond O4-H···O8 1.94 Å | 1.36